# Reaction thermochemistry, calculated (isolated molecules, 298.15 K, ±0.014 to 0.03 eV)

{"reaction": "c1coc(-c2cnn[nH]2)c1 + ClCl ⇌ Clc1ccc(-c2cnn[nH]2)o1 + Cl", "heat_of_reaction_ev": -1.123}
{"reaction": "c1coc(-c2cnn[nH]2)c1 + ClCl ⇌ Clc1nn[nH]c1-c1ccco1 + Cl", "heat_of_reaction_ev": -1.169}
{"reaction": "c1csc(-c2cnn[nH]2)c1 + O[N+](=O)[O-] ⇌ O=[N+]([O-])c1ccsc1-c1cnn[nH]1 + O", "heat_of_reaction_ev": -1.229}
{"reaction": "c1csc(-c2cnn[nH]2)c1 + ClCl ⇌ Clc1ccc(-c2cnn[nH]2)s1 + Cl", "heat_of_reaction_ev": -1.073}
{"reaction": "c1csc(-n2ccnn2)c1 + O[N+](=O)[O-] ⇌ O=[N+]([O-])c1cn(-c2cccs2)nn1 + O", "heat_of_reaction_ev": -1.028}
{"reaction": "c1csc(-n2ccnn2)c1 + ClCl ⇌ Clc1csc(-n2ccnn2)c1 + Cl", "heat_of_reaction_ev": -1.173}
{"reaction": "C1=NC1 + [H][H] ⇌ C1CN1", "heat_of_reaction_ev": -1.494}
{"reaction": "C1=NC1 + ClCl ⇌ ClC1C=N1 + Cl", "heat_of_reaction_ev": -1.317}
{"reaction": "C1=NC1C1CC1 + ClCl ⇌ ClC1(C2CC2)C=N1 + Cl", "heat_of_reaction_ev": -1.401}
{"reaction": "C1=NC1C1CC1 + [H][H] ⇌ CC(C)C1C=N1", "heat_of_reaction_ev": -1.626}
{"reaction": "C1=NC1C1CO1 + ClCl ⇌ ClC1(C2CO2)C=N1 + Cl", "heat_of_reaction_ev": -1.323}
{"reaction": "C1=NC1C1CO1 + ClCl ⇌ ClC1(C2C=N2)CO1 + Cl", "heat_of_reaction_ev": -1.348}